Computed reaction energies (gas phase, 298.15 K, from a machine-learned potential, ±3 kJ/mol):

reaction	type	ΔH (kJ/mol)	Gibbs energy of reaction (kJ/mol)
C#Cc1ccnc(C#C)c1 + O[N+](=O)[O-] = C#Cc1cc(C#C)nc([N+](=O)[O-])c1 + O	nitration of the aromatic ring with nitric acid	-114	-108
C#Cc1ccnc(C#C)c1 + [H][H] = C#Cc1ccnc(C=C)c1	hydrogenation of the C#C bond to C=C	-186	-148